Distorted molecules: computed positions (bohr) and forces (hartree/bohr, ±0.00018); atoms in the order of the SMILES, hydrogens last

**O=C1OC[C@@H](c2ccncc2)[C@@H]1c1ccncc1**

Energy above the relaxed shape: 0.0213 hartree

30
positions, forces
O 3.609 -6.035 0.473 0.0740 -0.0569 -0.0250
C 1.960 -4.806 1.119 -0.0802 0.0725 0.0182
O -0.050 -5.666 2.473 0.0040 -0.0189 0.0024
C -1.875 -3.774 2.978 0.0235 0.0172 0.0247
C -1.338 -1.714 1.046 -0.0295 0.0072 -0.0163
C -2.279 0.894 1.765 -0.0042 -0.0125 -0.0165
C -3.856 2.270 0.115 0.0171 -0.0193 0.0066
C -4.589 4.620 0.780 -0.0093 0.0545 0.0182
N -3.916 5.834 2.975 0.0110 -0.0226 -0.0038
C -2.384 4.505 4.526 -0.0232 -0.0118 -0.0291
C -1.599 2.007 3.993 -0.0036 0.0328 0.0091
C 1.488 -1.942 0.623 0.0051 -0.0078 0.0528
C 2.363 -0.911 -1.724 0.0272 0.0042 -0.0546
C 3.166 1.596 -2.006 -0.0174 -0.0085 0.0346
C 3.852 2.525 -4.317 0.0121 0.0234 -0.0163
N 3.980 1.198 -6.431 -0.0119 -0.0384 -0.0015
C 3.300 -1.304 -6.187 0.0084 0.0229 -0.0096
C 2.531 -2.408 -3.928 -0.0009 0.0100 -0.0068
H -1.551 -3.080 4.966 -0.0047 -0.0051 -0.0187
H -3.706 -4.604 2.871 -0.0131 -0.0047 -0.0033
H -2.355 -2.224 -0.751 0.0125 0.0017 0.0135
H -4.386 1.569 -1.699 -0.0025 -0.0082 -0.0077
H -5.735 5.840 -0.471 0.0059 -0.0132 0.0066
H -1.888 5.365 6.270 0.0048 0.0079 0.0104
H -0.409 1.159 5.365 0.0092 -0.0119 0.0073
H 2.513 -0.952 2.216 -0.0113 -0.0086 -0.0115
H 3.114 2.835 -0.348 0.0015 -0.0031 -0.0077
H 4.381 4.515 -4.543 -0.0019 -0.0070 0.0049
H 3.401 -2.408 -7.947 -0.0002 0.0052 0.0119
H 2.093 -4.397 -4.013 -0.0023 -0.0012 0.0070

**CCc1ccc(C(N)=O)cc1**

Energy above the relaxed shape: 0.1785 hartree

22
positions, forces
C 6.026 2.343 -1.477 -0.2044 -0.1363 0.1555
C 3.140 3.075 -2.344 0.0420 -0.1158 0.0748
C 1.081 1.397 -1.237 0.0599 0.1615 0.0852
C 0.120 2.651 1.188 -0.0792 -0.2275 -0.0766
C -1.713 0.921 2.416 0.0234 0.1340 0.0302
C -2.629 -1.239 1.466 0.0263 -0.0852 -0.0832
C -4.574 -2.825 2.722 0.0043 0.0423 0.0343
N -5.793 -4.659 1.534 0.0073 -0.0107 -0.0540
O -5.072 -2.292 4.888 -0.0061 -0.0011 0.0293
C -1.376 -2.335 -0.708 0.0466 0.0846 0.0174
C 0.779 -0.881 -2.014 -0.1216 -0.1111 0.0430
H 6.042 0.248 -1.580 0.0189 0.0182 -0.0102
H 7.056 3.462 -2.224 0.1459 0.1277 -0.1047
H 5.923 2.760 0.655 0.0117 -0.0067 -0.0277
H 2.985 4.865 -2.100 -0.0212 0.1173 0.0133
H 3.265 2.512 -4.062 0.0016 -0.0175 -0.1271
H 0.739 4.277 1.718 0.0329 0.0994 0.0367
H -2.709 1.834 4.050 0.0106 -0.0197 -0.0104
H -7.215 -5.497 2.468 -0.0019 0.0015 -0.0042
H -5.729 -4.470 -0.402 -0.0102 -0.0143 0.0198
H -1.648 -4.165 -1.320 -0.0133 -0.0363 -0.0108
H 1.335 -1.879 -3.602 0.0266 -0.0041 -0.0308